## Geometry, computed (isolated molecules, Å, at the energy minimum)

14
C4H8NP
H 1.5549 -0.4599 1.6106
H 0.3353 0.7232 1.1484
H -2.5051 2.7559 -0.3041
H 2.5090 0.7334 -0.0943
P -1.2682 -1.0482 -0.8838
H 1.2076 0.6571 -1.0530
H -0.3311 -0.8041 -1.9097
C -0.0731 -1.2795 0.5066
C -2.1427 1.7690 -0.4590
N 1.7379 0.1385 -0.3644
H 0.4767 -2.1892 0.2552
C 0.8995 -0.1466 0.7970
H -0.6703 -1.4944 1.3945
C -1.7307 0.6449 -0.6440

Structure: C#C[P@H]CCN